**Computed bond dissociation enthalpy by substituent (isolated molecules, 298.15 K, ±2 kJ/mol)**

substituent: molecule; product; bond dissociation enthalpy (kJ/mol)
4-fluorophenyl: N#CNC(C(=O)O)c1ccc(F)cc1; N#C[N]C(C(=O)O)c1ccc(F)cc1 + [H]; 399.2
H: N#CNCC(=O)O; N#C[N]CC(=O)O + [H]; 399.3
4-cyanophenyl: N#CNC(C(=O)O)c1ccc(C#N)cc1; N#C[N]C(C(=O)O)c1ccc(C#N)cc1 + [H]; 399.4
2-furyl: N#CNC(C(=O)O)c1ccco1; N#C[N]C(C(=O)O)c1ccco1 + [H]; 402.5
aminomethyl: N#CNC(CN)C(=O)O; N#C[N]C(CN)C(=O)O + [H]; 406.6
trifluoromethoxy: N#CNC(OC(F)(F)F)C(=O)O; N#C[N]C(OC(F)(F)F)C(=O)O + [H]; 409.0

4-cyanophenyl: N#CC=C=Cc1ccc(C#N)cc1; N#C[C]=C=Cc1ccc(C#N)cc1 + [H]; 340.1
methoxycarbonyl: COC(=O)C=C=CC#N; COC(=O)C=C=[C]C#N + [H]; 361.2
cyclobutyl: N#CC=C=CC1CCC1; N#C[C]=C=CC1CCC1 + [H]; 361.7
propargyl: C#CCC=C=CC#N; C#CCC=C=[C]C#N + [H]; 365.5
H: C=C=CC#N; C=C=[C]C#N + [H]; 366.8
benzyl: N#CC=C=CCc1ccccc1; N#C[C]=C=CCc1ccccc1 + [H]; 366.9
difluoromethyl: N#CC=C=CC(F)F; N#C[C]=C=CC(F)F + [H]; 369.2
silyl: N#CC=C=C[SiH3]; N#C[C]=C=C[SiH3] + [H]; 369.3

benzyl: CC(Cl)CCCc1ccccc1; C[C](Cl)CCCc1ccccc1 + [H]; 399.8
isopropyl: CC(C)CCC(C)Cl; C[C](Cl)CCC(C)C + [H]; 401.8
4-(trifluoromethyl)phenyl: CC(Cl)CCc1ccc(C(F)(F)F)cc1; C[C](Cl)CCc1ccc(C(F)(F)F)cc1 + [H]; 402.9
4-chlorophenyl: CC(Cl)CCc1ccc(Cl)cc1; C[C](Cl)CCc1ccc(Cl)cc1 + [H]; 402.9
fluoro: CC(Cl)CCF; C[C](Cl)CCF + [H]; 404.0
cyano: CC(Cl)CCC#N; C[C](Cl)CCC#N + [H]; 404.4
trifluoromethyl: CC(Cl)CCC(F)(F)F; C[C](Cl)CCC(F)(F)F + [H]; 404.5
vinyl: C=CCCC(C)Cl; C=CCC[C](C)Cl + [H]; 405.1